Conformers of COC(C)(C)[C@H]1CC[C@H](N(C)C)CC1, calculated (gas phase, atoms numbered as in the SMILES, hydrogens last, ±0.004 eV)

| conformer | shape | energy above the lowest (eV) |
| --- | --- | --- |
| 1 | C1-O2-C3-C4 -61°; O2-C3-C6-C7 51°; C8-C9-N10-C11 58°; C3 on C6 equatorial; N10 on C9 equatorial | 0.000 |
| 2 | C1-O2-C3-C4 -49°; O2-C3-C6-C7 63°; C8-C9-N10-C11 70°; C3 on C6 equatorial; N10 on C9 equatorial | 0.019 |
| 3 | C1-O2-C3-C4 -51°; O2-C3-C6-C7 63°; C8-C9-N10-C11 177°; C3 on C6 equatorial; N10 on C9 equatorial | 0.020 |
| 4 | C1-O2-C3-C4 -60°; O2-C3-C6-C7 -61°; C8-C9-N10-C11 -180°; C3 on C6 equatorial; N10 on C9 equatorial | 0.023 |
| 5 | C1-O2-C3-C4 61°; O2-C3-C6-C7 -62°; C8-C9-N10-C11 -53°; C3 on C6 equatorial; N10 on C9 equatorial | 0.028 |